**Calculated reaction enthalpies from bond strengths (isolated molecules, 298.15 K, bond dissociation enthalpies in kcal/mol, machine-learned potential, ±0.7 kcal/mol)**

COc1ccc(C2C(=O)NC(=O)C2C(F)F)cc1 + ClCl → COc1ccc(C2C(=O)NC(=O)C2(Cl)C(F)F)cc1 + Cl: ΔH -23.8 kcal/mol
  broken: C-H in COc1ccc(C2C(=O)NC(=O)C2C(F)F)cc1 96.0, Cl-Cl in ClCl 57.8
  formed: C-Cl in COc1ccc(C2C(=O)NC(=O)C2(Cl)C(F)F)cc1 74.6, H-Cl in Cl 103.0

COc1ccc(C2C(=O)NC(=O)C2CN)cc1 + ClCl → NCCl + COc1ccc(C2C(=O)NC(=O)C2Cl)cc1: ΔH -19.1 kcal/mol
  broken: C-C in COc1ccc(C2C(=O)NC(=O)C2CN)cc1 79.7, Cl-Cl in ClCl 57.8
  formed: C-Cl in NCCl 81.9, C-Cl in COc1ccc(C2C(=O)NC(=O)C2Cl)cc1 74.7

CS(=O)(=O)C1C(=O)NC(=O)C1C(F)(F)F + Cl → CS(=O)(=O)C1C(=O)NC(=O)C1Cl + FC(F)F: ΔH 12.6 kcal/mol
  broken: C-C in CS(=O)(=O)C1C(=O)NC(=O)C1C(F)(F)F 90.2, Cl-H in Cl 103.0
  formed: C-Cl in CS(=O)(=O)C1C(=O)NC(=O)C1Cl 74.0, C-H in FC(F)F 106.6